Tautomers (computed, gas phase, 298.15 K, machine-learned potential, ±0.6 kcal/mol)

| tautomer A | tautomer B | ΔH (A to B) (kcal/mol) | ΔG (A to B) (kcal/mol) |
| --- | --- | --- | --- |
| CC#CC=C(O)N(C)CC1CCC1 | CC#CCC(=O)N(C)CC1CCC1 | -14.6 | -15.1 |
| CC#CC=C(O)N(C)CCCO | CC#CCC(=O)N(C)CCCO | -19.1 | -18.0 |